Enthalpies of homolysis of CC1CCCC(Br)C1, calculated (gas phase, 298.15 K, some bonds left out, ±0.02 eV)

bond	radicals formed	enthalpy of homolysis (eV)
C-H	[CH2]C1CCCC(Br)C1 + [H] (hydrogen atom)	4.421
C-H	CC1[CH]CCC(Br)C1 + [H] (hydrogen atom)	4.318
C-H	CC1C[CH]CC(Br)C1 + [H] (hydrogen atom)	4.294
C-H	CC1[CH]C(Br)CCC1 + [H] (hydrogen atom)	4.254
C-H	CC1CCC[C](Br)C1 + [H] (hydrogen atom)	4.230
C-H	C[C]1CCCC(Br)C1 + [H] (hydrogen atom)	4.221
C-C	[CH3] (methyl radical) + BrC1C[CH]CCC1	3.875
C-Br	CC1C[CH]CCC1 + [Br] (bromine atom)	3.136